**Computed electron affinities of radicals (isolated molecules, 298.15 K, ±2 kJ/mol)**

radical,anion,electron affinity (kJ/mol)
COC1CC[C]1C(N)=O,COC1CC[C-]1C(N)=O,157
COC1CCC1C([NH])=O,COC1CCC1C([NH-])=O,292